Relaxed molecules, computed positions (bohr). Atoms in the order of the SMILES, hydrogens last

**C=CC[C@](N)(O)OC**

C1: at (3.365, -1.034, 4.222)
C2: at (1.255, -1.552, 2.950)
C3: at (0.946, -1.144, 0.172)
C4: at (-0.986, 0.932, -0.421)
N5: at (-0.475, 3.343, 0.732)
O6: at (-3.320, 0.037, 0.452)
O7: at (-1.052, 1.493, -3.020)
C8: at (-1.759, -0.537, -4.613)
H9: at (3.494, -1.338, 6.237)
H10: at (5.028, -0.309, 3.274)
H11: at (-0.382, -2.272, 3.945)
H12: at (2.738, -0.602, -0.692)
H13: at (0.299, -2.892, -0.709)
H14: at (0.677, 4.355, -0.405)
H15: at (0.378, 3.103, 2.425)
H16: at (-4.363, 1.517, 0.626)
H17: at (-2.181, 0.293, -6.441)
H18: at (-0.228, -1.899, -4.836)
H19: at (-3.432, -1.495, -3.892)

**C[Si](C)(C)[C@H](O)/C=C\C(=O)Br**

C1: at (0.771, 3.336, 3.759)
Si2: at (0.388, 1.906, 0.568)
C3: at (2.680, 3.283, -1.726)
C4: at (-2.912, 2.251, -0.604)
C5: at (1.220, -1.607, 0.930)
O6: at (3.800, -1.621, 1.773)
C7: at (0.966, -2.976, -1.497)
C8: at (-1.036, -4.252, -2.416)
C9: at (-3.367, -4.587, -0.972)
O10: at (-3.979, -3.608, 0.956)
Br11: at (-5.631, -7.061, -2.580)
H12: at (2.680, 3.022, 4.464)
H13: at (0.432, 5.369, 3.693)
H14: at (-0.556, 2.513, 5.104)
H15: at (4.616, 2.949, -1.108)
H16: at (2.452, 2.456, -3.601)
H17: at (2.403, 5.317, -1.903)
H18: at (-3.356, 4.253, -0.833)
H19: at (-3.167, 1.341, -2.434)
H20: at (-4.273, 1.436, 0.708)
H21: at (-0.042, -2.387, 2.367)
H22: at (4.225, -3.310, 2.278)
H23: at (2.638, -2.882, -2.682)
H24: at (-0.954, -5.146, -4.244)

**C#C[C@H](Br)CO**

C1: at (2.957, 3.613, 1.365)
C2: at (1.493, 1.872, 1.290)
C3: at (-0.298, -0.187, 1.080)
Br4: at (1.215, -3.310, 2.410)
C5: at (-1.103, -0.649, -1.647)
O6: at (-2.959, -2.532, -1.845)
H7: at (4.250, 5.143, 1.456)
H8: at (-1.945, 0.118, 2.268)
H9: at (-1.948, 1.092, -2.350)
H10: at (0.571, -1.071, -2.777)
H11: at (-2.234, -4.090, -1.247)

**O=C(O)[C@H](CCO)NF**

O1: at (2.996, -2.274, -3.297)
C2: at (1.499, -0.571, -3.151)
O3: at (1.378, 1.353, -4.795)
C4: at (-0.390, -0.288, -1.017)
C5: at (0.762, 1.336, 1.085)
C6: at (-1.067, 1.836, 3.250)
O7: at (-1.478, -0.299, 4.792)
N8: at (-1.067, -2.739, 0.023)
F9: at (-2.382, -4.005, -1.959)
H10: at (2.688, 1.074, -6.037)
H11: at (-2.111, 0.594, -1.717)
H12: at (2.460, 0.423, 1.820)
H13: at (1.334, 3.129, 0.240)
H14: at (-2.852, 2.562, 2.489)
H15: at (-0.278, 3.287, 4.474)
H16: at (-2.044, -1.639, 3.696)
H17: at (0.554, -3.782, 0.099)

**C#CCC(=O)OCC1CCC1**

C1: at (-4.988, -2.205, -2.473)
C2: at (-3.729, -0.670, -3.584)
C3: at (-2.184, 1.219, -4.875)
C4: at (-0.205, 2.311, -3.110)
O5: at (-0.163, 4.474, -2.416)
O6: at (1.460, 0.525, -2.451)
C7: at (3.305, 1.203, -0.567)
C8: at (2.498, 0.257, 1.998)
C9: at (1.761, -2.550, 2.319)
C10: at (-0.263, -1.694, 4.241)
C11: at (-0.121, 0.975, 3.068)
H12: at (-6.108, -3.560, -1.510)
H13: at (-1.230, 0.352, -6.482)
H14: at (-3.348, 2.771, -5.547)
H15: at (3.550, 3.244, -0.581)
H16: at (5.046, 0.290, -1.172)
H17: at (3.972, 0.760, 3.350)
H18: at (3.212, -3.863, 2.947)
H19: at (0.883, -3.261, 0.597)
H20: at (0.477, -1.710, 6.163)
H21: at (-2.079, -2.652, 4.208)
H22: at (-0.235, 2.608, 4.311)
H23: at (-1.511, 1.174, 1.564)

**C=CC[C@H](C=C)OC/C=C\c1ccccc1**

C1: at (-4.266, -5.965, 5.402)
C2: at (-4.375, -4.449, 3.397)
C3: at (-4.652, -1.639, 3.523)
C4: at (-2.494, -0.255, 2.218)
C5: at (-0.012, -0.658, 3.522)
C6: at (2.089, -1.398, 2.350)
O7: at (-3.168, 2.360, 2.260)
C8: at (-1.672, 3.847, 0.593)
C9: at (-2.493, 3.439, -2.086)
C10: at (-1.086, 2.565, -4.002)
C11: at (1.622, 1.921, -3.928)
C12: at (3.424, 3.463, -2.769)
C13: at (5.951, 2.747, -2.689)
C14: at (6.720, 0.485, -3.782)
C15: at (4.953, -1.043, -4.987)
C16: at (2.432, -0.320, -5.076)
H17: at (-4.373, -5.214, 7.302)
H18: at (-4.072, -7.986, 5.199)
H19: at (-4.254, -5.269, 1.522)
H20: at (-6.401, -1.052, 2.598)
H21: at (-4.754, -1.018, 5.487)
H22: at (-2.344, -0.899, 0.254)
H23: at (0.005, -0.264, 5.535)
H24: at (3.844, -1.648, 3.365)
H25: at (2.109, -1.771, 0.337)
H26: at (-2.000, 5.801, 1.159)
H27: at (0.324, 3.418, 0.858)
H28: at (-4.486, 3.767, -2.426)
H29: at (-2.026, 2.200, -5.786)
H30: at (2.850, 5.250, -1.963)
H31: at (7.319, 3.965, -1.785)
H32: at (8.683, -0.072, -3.716)
H33: at (5.539, -2.793, -5.862)
H34: at (1.062, -1.513, -6.014)

**CSc1ccc(Br)[nH]1**

C1: at (1.063, 3.981, 2.760)
S2: at (-1.836, 3.110, 1.227)
C3: at (-0.852, 0.272, -0.137)
C4: at (1.419, -0.993, -0.140)
C5: at (1.094, -3.243, -1.589)
C6: at (-1.354, -3.251, -2.403)
Br7: at (-3.112, -5.575, -4.371)
N8: at (-2.539, -1.123, -1.527)
H9: at (1.599, 2.561, 4.144)
H10: at (0.696, 5.763, 3.711)
H11: at (2.562, 4.237, 1.378)
H12: at (3.127, -0.392, 0.783)
H13: at (2.484, -4.672, -1.981)
H14: at (-4.353, -0.676, -1.856)

**OB(O)[C@H]1N[C@@H]1c1ccco1**

O1: at (0.135, -1.697, 6.510)
B2: at (-1.171, 0.018, 5.115)
O3: at (-3.439, 0.915, 5.915)
C4: at (-0.040, 0.889, 2.526)
N5: at (2.517, -0.191, 2.057)
C6: at (0.386, -1.069, 0.529)
C7: at (0.247, -0.388, -2.149)
C8: at (-0.529, -1.672, -4.229)
C9: at (-0.196, 0.011, -6.326)
C10: at (0.763, 2.171, -5.357)
O11: at (1.049, 1.971, -2.804)
H12: at (1.745, -1.991, 5.703)
H13: at (-3.912, 0.207, 7.516)
H14: at (-0.389, 2.765, 1.790)
H15: at (3.553, 1.039, 1.016)
H16: at (-0.190, -2.996, 0.907)
H17: at (-1.244, -3.574, -4.261)
H18: at (-0.610, -0.351, -8.283)
H19: at (1.325, 3.944, -6.171)